Effects of one substituent, computed (gas phase)

Length of the C-S bond

{"substituent": "nitro", "molecule": "O=[N+]([O-])CNS(=O)(=O)C[N+](=O)[O-]", "length_of_the_c_s_bond_angstrom": 1.789}
{"substituent": "methylsulfonyl", "molecule": "CS(=O)(=O)CNS(=O)(=O)C[N+](=O)[O-]", "length_of_the_c_s_bond_angstrom": 1.790}
{"substituent": "bromo", "molecule": "O=[N+]([O-])CS(=O)(=O)NCBr", "length_of_the_c_s_bond_angstrom": 1.792}
{"substituent": "carboxy", "molecule": "O=C(O)CNS(=O)(=O)C[N+](=O)[O-]", "length_of_the_c_s_bond_angstrom": 1.793}
{"substituent": "benzyl", "molecule": "O=[N+]([O-])CS(=O)(=O)NCCc1ccccc1", "length_of_the_c_s_bond_angstrom": 1.793}
{"substituent": "formyl", "molecule": "O=CCNS(=O)(=O)C[N+](=O)[O-]", "length_of_the_c_s_bond_angstrom": 1.793}
{"substituent": "chloro", "molecule": "O=[N+]([O-])CS(=O)(=O)NCCl", "length_of_the_c_s_bond_angstrom": 1.793}
{"substituent": "hydroxy", "molecule": "O=[N+]([O-])CS(=O)(=O)NCO", "length_of_the_c_s_bond_angstrom": 1.793}
{"substituent": "methoxycarbonyl", "molecule": "COC(=O)CNS(=O)(=O)C[N+](=O)[O-]", "length_of_the_c_s_bond_angstrom": 1.793}
{"substituent": "mercapto", "molecule": "O=[N+]([O-])CS(=O)(=O)NCS", "length_of_the_c_s_bond_angstrom": 1.793}
{"substituent": "fluoro", "molecule": "O=[N+]([O-])CS(=O)(=O)NCF", "length_of_the_c_s_bond_angstrom": 1.794}
{"substituent": "trifluoromethyl", "molecule": "O=[N+]([O-])CS(=O)(=O)NCC(F)(F)F", "length_of_the_c_s_bond_angstrom": 1.794}
{"substituent": "acetamido", "molecule": "CC(=O)NCNS(=O)(=O)C[N+](=O)[O-]", "length_of_the_c_s_bond_angstrom": 1.794}
{"substituent": "amino", "molecule": "NCNS(=O)(=O)C[N+](=O)[O-]", "length_of_the_c_s_bond_angstrom": 1.795}
{"substituent": "dimethylamino", "molecule": "CN(C)CNS(=O)(=O)C[N+](=O)[O-]", "length_of_the_c_s_bond_angstrom": 1.795}
{"substituent": "acetoxy", "molecule": "CC(=O)OCNS(=O)(=O)C[N+](=O)[O-]", "length_of_the_c_s_bond_angstrom": 1.795}
{"substituent": "methylthio", "molecule": "CSCNS(=O)(=O)C[N+](=O)[O-]", "length_of_the_c_s_bond_angstrom": 1.796}
{"substituent": "methoxy", "molecule": "COCNS(=O)(=O)C[N+](=O)[O-]", "length_of_the_c_s_bond_angstrom": 1.796}
{"substituent": "ethynyl", "molecule": "C#CCNS(=O)(=O)C[N+](=O)[O-]", "length_of_the_c_s_bond_angstrom": 1.796}
{"substituent": "cyano", "molecule": "N#CCNS(=O)(=O)C[N+](=O)[O-]", "length_of_the_c_s_bond_angstrom": 1.796}
{"substituent": "vinyl", "molecule": "C=CCNS(=O)(=O)C[N+](=O)[O-]", "length_of_the_c_s_bond_angstrom": 1.798}
{"substituent": "phenyl", "molecule": "O=[N+]([O-])CS(=O)(=O)NCc1ccccc1", "length_of_the_c_s_bond_angstrom": 1.800}
{"substituent": "hydroxymethyl", "molecule": "O=[N+]([O-])CS(=O)(=O)NCCO", "length_of_the_c_s_bond_angstrom": 1.801}
{"substituent": "H", "molecule": "CNS(=O)(=O)C[N+](=O)[O-]", "length_of_the_c_s_bond_angstrom": 1.801}
{"substituent": "tert-butyl", "molecule": "CC(C)(C)CNS(=O)(=O)C[N+](=O)[O-]", "length_of_the_c_s_bond_angstrom": 1.801}
{"substituent": "ethyl", "molecule": "CCCNS(=O)(=O)C[N+](=O)[O-]", "length_of_the_c_s_bond_angstrom": 1.802}
{"substituent": "methyl", "molecule": "CCNS(=O)(=O)C[N+](=O)[O-]", "length_of_the_c_s_bond_angstrom": 1.802}
{"substituent": "isopropyl", "molecule": "CC(C)CNS(=O)(=O)C[N+](=O)[O-]", "length_of_the_c_s_bond_angstrom": 1.802}
{"substituent": "cyclopropyl", "molecule": "O=[N+]([O-])CS(=O)(=O)NCC1CC1", "length_of_the_c_s_bond_angstrom": 1.803}
{"substituent": "aminomethyl", "molecule": "NCCNS(=O)(=O)C[N+](=O)[O-]", "length_of_the_c_s_bond_angstrom": 1.804}
{"substituent": "carbamoyl", "molecule": "NC(=O)CNS(=O)(=O)C[N+](=O)[O-]", "length_of_the_c_s_bond_angstrom": 1.809}
{"substituent": "acetyl", "molecule": "CC(=O)CNS(=O)(=O)C[N+](=O)[O-]", "length_of_the_c_s_bond_angstrom": 1.809}

Length of the C=O bond

{"substituent": "nitro", "molecule": "CN(C)C(=O)C[N+](=O)[O-]", "length_of_the_c_o_bond_angstrom": 1.219}
{"substituent": "trifluoromethoxy", "molecule": "CN(C)C(=O)COC(F)(F)F", "length_of_the_c_o_bond_angstrom": 1.221}
{"substituent": "formyl", "molecule": "CN(C)C(=O)CC=O", "length_of_the_c_o_bond_angstrom": 1.221}
{"substituent": "H", "molecule": "CC(=O)N(C)C", "length_of_the_c_o_bond_angstrom": 1.222}
{"substituent": "isopropyl", "molecule": "CC(C)CC(=O)N(C)C", "length_of_the_c_o_bond_angstrom": 1.222}
{"substituent": "allyl", "molecule": "C=CCCC(=O)N(C)C", "length_of_the_c_o_bond_angstrom": 1.222}
{"substituent": "tert-butyl", "molecule": "CN(C)C(=O)CC(C)(C)C", "length_of_the_c_o_bond_angstrom": 1.222}
{"substituent": "4-nitrophenyl", "molecule": "CN(C)C(=O)Cc1ccc([N+](=O)[O-])cc1", "length_of_the_c_o_bond_angstrom": 1.223}
{"substituent": "mercapto", "molecule": "CN(C)C(=O)CS", "length_of_the_c_o_bond_angstrom": 1.223}
{"substituent": "methoxymethyl", "molecule": "COCCC(=O)N(C)C", "length_of_the_c_o_bond_angstrom": 1.223}
{"substituent": "phenyl", "molecule": "CN(C)C(=O)Cc1ccccc1", "length_of_the_c_o_bond_angstrom": 1.223}
{"substituent": "4-methylphenyl", "molecule": "Cc1ccc(CC(=O)N(C)C)cc1", "length_of_the_c_o_bond_angstrom": 1.223}
{"substituent": "4-aminophenyl", "molecule": "CN(C)C(=O)Cc1ccc(N)cc1", "length_of_the_c_o_bond_angstrom": 1.224}
{"substituent": "aminomethyl", "molecule": "CN(C)C(=O)CCN", "length_of_the_c_o_bond_angstrom": 1.225}
{"substituent": "acetamido", "molecule": "CC(=O)NCC(=O)N(C)C", "length_of_the_c_o_bond_angstrom": 1.225}
{"substituent": "methylsulfonyl", "molecule": "CN(C)C(=O)CS(C)(=O)=O", "length_of_the_c_o_bond_angstrom": 1.226}
{"substituent": "hydroxy", "molecule": "CN(C)C(=O)CO", "length_of_the_c_o_bond_angstrom": 1.226}
{"substituent": "silyl", "molecule": "CN(C)C(=O)C[SiH3]", "length_of_the_c_o_bond_angstrom": 1.227}

{"substituent": "vinyl", "molecule": "C=CCC(=O)OC[SiH3]", "length_of_the_c_o_bond_angstrom": 1.202}
{"substituent": "fluoromethyl", "molecule": "O=C(CCF)OC[SiH3]", "length_of_the_c_o_bond_angstrom": 1.202}
{"substituent": "H", "molecule": "CC(=O)OC[SiH3]", "length_of_the_c_o_bond_angstrom": 1.202}
{"substituent": "methylthio", "molecule": "CSCC(=O)OC[SiH3]", "length_of_the_c_o_bond_angstrom": 1.207}
{"substituent": "carbamoyl", "molecule": "NC(=O)CC(=O)OC[SiH3]", "length_of_the_c_o_bond_angstrom": 1.208}
{"substituent": "4-methylphenyl", "molecule": "Cc1ccc(CC(=O)OC[SiH3])cc1", "length_of_the_c_o_bond_angstrom": 1.209}